Bond dissociation enthalpy by substituent (calculated, isolated molecules, 298.15 K, ±2 kJ/mol)

substituent: molecule; product; bond dissociation enthalpy (kJ/mol)
nitro: CC(=O)Nc1ccc2cc([N+](=O)[O-])oc2c1; CC(=O)Nc1c[c]c2cc([N+](=O)[O-])oc2c1 + [H]; 478
ethyl: CCc1cc2ccc(NC(C)=O)cc2o1; CCc1cc2[c]cc(NC(C)=O)cc2o1 + [H]; 474
methylsulfonyl: CC(=O)Nc1ccc2cc(S(C)(=O)=O)oc2c1; CC(=O)Nc1c[c]c2cc(S(C)(=O)=O)oc2c1 + [H]; 477
amino: CC(=O)Nc1ccc2cc(N)oc2c1; CC(=O)Nc1c[c]c2cc(N)oc2c1 + [H]; 475
hydroxy: CC(=O)Nc1ccc2cc(O)oc2c1; CC(=O)Nc1c[c]c2cc(O)oc2c1 + [H]; 475
cyclopropyl: CC(=O)Nc1ccc2cc(C3CC3)oc2c1; CC(=O)Nc1c[c]c2cc(C3CC3)oc2c1 + [H]; 474
acetoxy: CC(=O)Nc1ccc2cc(OC(C)=O)oc2c1; CC(=O)Nc1c[c]c2cc(OC(C)=O)oc2c1 + [H]; 476
trifluoromethyl: CC(=O)Nc1ccc2cc(C(F)(F)F)oc2c1; CC(=O)Nc1c[c]c2cc(C(F)(F)F)oc2c1 + [H]; 477

propargyl: C#CCCOC(=S)CNC(C)=O; C#CC[CH]OC(=S)CNC(C)=O + [H]; 415
isopropenyl: C=C(C)COC(=S)CNC(C)=O; C=C(C)[CH]OC(=S)CNC(C)=O + [H]; 358
difluoromethyl: CC(=O)NCC(=S)OCC(F)F; CC(=O)NCC(=S)O[CH]C(F)F + [H]; 418
4-methylphenyl: CC(=O)NCC(=S)OCc1ccc(C)cc1; CC(=O)NCC(=S)O[CH]c1ccc(C)cc1 + [H]; 366
methoxy: COCOC(=S)CNC(C)=O; CO[CH]OC(=S)CNC(C)=O + [H]; 408
allyl: C=CCCOC(=S)CNC(C)=O; C=CC[CH]OC(=S)CNC(C)=O + [H]; 411
H: COC(=S)CNC(C)=O; [CH2]OC(=S)CNC(C)=O + [H]; 418
ethyl: CCCOC(=S)CNC(C)=O; CC[CH]OC(=S)CNC(C)=O + [H]; 411